Bond dissociation enthalpies, computed (gas phase, 298.15 K, from a machine-learned potential, ±0.5 kcal/mol)

NC(C(=O)NCS)C1CC1

bond: radicals formed; bond dissociation enthalpy (kcal/mol)
C-N: [NH2] + O=C([CH]C1CC1)NCS; 79.7
C-C: N[CH]C1CC1 + O=[C]NCS; 83.7
C-N: NC([C]=O)C1CC1 + [NH]CS; 99.1
C-N: [NH]C(=O)C(N)C1CC1 + [CH2]S; 93.1
C-S: [CH2]NC(=O)C(N)C1CC1 + [SH]; 68.7
C-C: N[CH]C(=O)NCS + [CH]1CC1; 86.5
N-H: [NH]C(C(=O)NCS)C1CC1 + [H]; 101.8
C-H: N[C](C(=O)NCS)C1CC1 + [H]; 80.6
N-H: NC(C(=O)[N]CS)C1CC1 + [H]; 109.7
C-H: NC(C(=O)N[CH]S)C1CC1 + [H]; 91.8
S-H: NC(C(=O)NC[S])C1CC1 + [H]; 88.4
C-H: NC([C]1CC1)C(=O)NCS + [H]; 106.7
C-H: NC(C(=O)NCS)C1[CH]C1 + [H]; 109.2

O=C(O)C(Br)CS

C-O: O=[C]C(Br)CS + [OH]; 108.3
C-C: O=[C]O + SC[CH]Br; 87.1
C-Br: O=C(O)[CH]CS + [Br]; 61.4
C-C: O=C(O)[CH]Br + [CH2]S; 77.8
C-S: [CH2]C(Br)C(=O)O + [SH]; 72.8
O-H: [O]C(=O)C(Br)CS + [H]; 110.7
C-H: O=C(O)[C](Br)CS + [H]; 90.6
C-H: O=C(O)C(Br)[CH]S + [H]; 92.1
S-H: O=C(O)C(Br)C[S] + [H]; 87.1

CCCC=Cc1cccc(OC)c1

C-C: [CH3] + [CH2]CC=Cc1cccc(OC)c1; 89.7
C-C: [CH2]C + [CH2]C=Cc1cccc(OC)c1; 69.7
C-C: [CH2]CC + [CH]=Cc1cccc(OC)c1; 100.7
C-C: [CH]=CCCC + COc1c[c]ccc1; 116.5
C-O: CCCC=Cc1c[c]ccc1 + C[O]; 101.7
C-O: CCCC=Cc1cccc([O])c1 + [CH3]; 64.8
C-H: [CH2]CCC=Cc1cccc(OC)c1 + [H]; 101.4
C-H: C[CH]CC=Cc1cccc(OC)c1 + [H]; 99.0
C-H: CC[CH]C=Cc1cccc(OC)c1 + [H]; 81.5
C-H: CCC[C]=Cc1cccc(OC)c1 + [H]; 107.7
C-H: CCCC=[C]c1cccc(OC)c1 + [H]; 103.8
C-H: CCCC=Cc1[c]ccc(OC)c1 + [H]; 113.1
C-H: CCCC=Cc1c[c]cc(OC)c1 + [H]; 112.4
C-H: CCCC=Cc1cc[c]c(OC)c1 + [H]; 113.0
C-H: [CH2]Oc1cccc(C=CCCC)c1 + [H]; 97.5
C-H: CCCC=Cc1[c]c(OC)ccc1 + [H]; 111.9